Conformers, calculated (isolated molecules, atoms numbered as in the SMILES, hydrogens last, ±0.1 kcal/mol)

SCOCc1ccncc1:

conformer: shape | relative energy (kcal/mol)
- 1: H11-S1-C2-O3 -68°; S1-C2-O3-C4 -68°; C2-O3-C4-C5 -66°; O3-C4-C5-C6 -44° | 0.00
- 2: H11-S1-C2-O3 69°; S1-C2-O3-C4 70°; C2-O3-C4-C5 179°; O3-C4-C5-C6 178° | 0.42
- 3: H11-S1-C2-O3 68°; S1-C2-O3-C4 67°; C2-O3-C4-C5 174°; O3-C4-C5-C6 164° | 0.49
- 4: H11-S1-C2-O3 70°; S1-C2-O3-C4 69°; C2-O3-C4-C5 177°; O3-C4-C5-C6 114° | 1.05

C=CC/C=C\S[C@@H](C=C)SC:

- 1: C1-C2-C3-C4 118°; C2-C3-C4-C5 96°; C4-C5-S6-C7 152°; C5-S6-C7-C8 70°; S6-C7-C8-C9 -115° | 0.00
- 2: C1-C2-C3-C4 116°; C2-C3-C4-C5 100°; C4-C5-S6-C7 151°; C5-S6-C7-C8 -65°; S6-C7-C8-C9 -122° | 0.02
- 3: C1-C2-C3-C4 -8°; C2-C3-C4-C5 89°; C4-C5-S6-C7 150°; C5-S6-C7-C8 70°; S6-C7-C8-C9 -116° | 0.04
- 4: C1-C2-C3-C4 115°; C2-C3-C4-C5 -88°; C4-C5-S6-C7 -151°; C5-S6-C7-C8 170°; S6-C7-C8-C9 -127° | 0.35
- 5: C1-C2-C3-C4 -117°; C2-C3-C4-C5 -114°; C4-C5-S6-C7 175°; C5-S6-C7-C8 73°; S6-C7-C8-C9 8° | 0.86

CC(=O)OCC[C@@H](Cl)c1ccc(C(F)(F)F)cc1:

- 1: C1-C2-O4-C5 -178°; C2-O4-C5-C6 75°; O4-C5-C6-C7 58°; C5-C6-C7-Cl8 166°; C6-C7-C9-C10 123° | 0.00
- 2: C1-C2-O4-C5 -179°; C2-O4-C5-C6 -179°; O4-C5-C6-C7 -59°; C5-C6-C7-Cl8 179°; C6-C7-C9-C10 109° | 0.22
- 3: C1-C2-O4-C5 179°; C2-O4-C5-C6 -178°; O4-C5-C6-C7 60°; C5-C6-C7-Cl8 62°; C6-C7-C9-C10 -68° | 0.34
- 4: C1-C2-O4-C5 -180°; C2-O4-C5-C6 -84°; O4-C5-C6-C7 -58°; C5-C6-C7-Cl8 177°; C6-C7-C9-C10 107° | 0.36
- 5: C1-C2-O4-C5 179°; C2-O4-C5-C6 83°; O4-C5-C6-C7 61°; C5-C6-C7-Cl8 64°; C6-C7-C9-C10 -62° | 0.37